Vibrations, computed (isolated molecules, harmonic):

**O=C(/C=C\S)Cc1ccco1, C8H8O2S**

Harmonic vibrations (cm^-1): 26, 39, 59, 98, 190, 238, 311, 320, 391, 434, 495, 596, 611, 640, 705, 732, 737, 750, 798, 826, 858, 879, 899, 921, 962, 981, 1007, 1030, 1101, 1147, 1180, 1217, 1236, 1243, 1288, 1321, 1421, 1428, 1454, 1549, 1587, 1643, 1704, 2611, 3056, 3116, 3172, 3192, 3257, 3268, 3293
Zero-point energy: 88.7 kcal/mol
Entropy at 298.15 K (vibrations below 60 cm^-1 counted as 60): 428.6 J/(mol K)
Rotational constants (GHz): 2.313, 0.459, 0.431

**O=C(/C=C\[N+](=O)[O-])CCc1ccccc1, C11H11NO3**

Harmonic vibrations (cm^-1): 21, 42, 44, 55, 92, 127, 133, 180, 232, 319, 336, 352, 411, 450, 483, 502, 548, 585, 628, 671, 713, 719, 746, 766, 783, 822, 842, 864, 904, 942, 960, 967, 987, 991, 1008, 1019, 1023, 1050, 1099, 1133, 1173, 1182, 1196, 1201, 1229, 1250, 1326, 1344, 1360, 1369, 1374, 1397, 1478, 1487, 1498, 1533, 1587, 1631, 1653, 1690, 1762, 3055, 3068, 3107, 3130, 3168, 3174, 3175, 3187, 3197, 3208, 3259
Zero-point energy: 127.2 kcal/mol
Entropy at 298.15 K (vibrations below 60 cm^-1 counted as 60): 491.7 J/(mol K)
Rotational constants (GHz): 1.045, 0.378, 0.336